## Calculated vibrations (isolated molecules, harmonic)

### NCc1cc(Cl)[nH]n1, C4H6ClN3

Harmonic vibrations (cm^-1): 53, 124, 190, 244, 304, 360, 446, 474, 498, 658, 678, 728, 817, 859, 988, 997, 1006, 1073, 1130, 1170, 1184, 1268, 1310, 1404, 1430, 1490, 1501, 1514, 1582, 1660, 3021, 3071, 3291, 3505, 3594, 3683
Zero-point energy: 67.6 kcal/mol
Entropy at 298.15 K (vibrations below 60 cm^-1 counted as 60): 366.8 J/(mol K)
Rotational constants (GHz): 4.705, 0.914, 0.786

### CC(C)(C)N1C=CNC=C1, C8H14N2

Harmonic vibrations (cm^-1): 42, 44, 181, 216, 253, 257, 279, 332, 353, 392, 462, 470, 480, 514, 589, 632, 671, 687, 700, 752, 842, 872, 881, 930, 946, 961, 977, 1014, 1035, 1050, 1077, 1119, 1143, 1232, 1257, 1261, 1273, 1318, 1366, 1399, 1405, 1427, 1455, 1460, 1484, 1489, 1498, 1510, 1517, 1532, 1686, 1752, 3030, 3043, 3047, 3110, 3111, 3118, 3125, 3128, 3130, 3230, 3231, 3265, 3267, 3590
Zero-point energy: 132.8 kcal/mol
Entropy at 298.15 K (vibrations below 60 cm^-1 counted as 60): 411.1 J/(mol K)
Rotational constants (GHz): 2.619, 0.977, 0.846